# Conformers, calculated (isolated molecules, atoms numbered as in the SMILES, hydrogens last, from a machine-learned potential, ±0.1 kcal/mol)

## CN(N/C=C/[C@H]1CC[C@H]2CCCCC[C@H]21)[C@@H]1CCN[C@@H](Cl)[C@@H]1NO

{"conformer": "1", "shape": "C1-N2-N3-C4 -87°; N2-N3-C4-C5 -15°; C4-C5-C6-C7 2°; C1-N2-C16-C17 171°; C20-C22-N23-O24 58°; N2 on C16 equatorial; Cl21 on C20 axial; N23 on C22 axial", "energy_above_the_lowest_kcal_per_mol": 0.00}
{"conformer": "2", "shape": "C1-N2-N3-C4 -134°; N2-N3-C4-C5 16°; C4-C5-C6-C7 8°; C1-N2-C16-C17 174°; C20-C22-N23-O24 58°; N2 on C16 equatorial; Cl21 on C20 axial; N23 on C22 axial", "energy_above_the_lowest_kcal_per_mol": 0.68}
{"conformer": "3", "shape": "C1-N2-N3-C4 80°; N2-N3-C4-C5 134°; C4-C5-C6-C7 124°; C1-N2-C16-C17 174°; C20-C22-N23-O24 57°; N2 on C16 equatorial; Cl21 on C20 axial; N23 on C22 axial", "energy_above_the_lowest_kcal_per_mol": 1.57}
{"conformer": "4", "shape": "C1-N2-N3-C4 -161°; N2-N3-C4-C5 -135°; C4-C5-C6-C7 3°; C1-N2-C16-C17 48°; C20-C22-N23-O24 60°; N2 on C16 equatorial; Cl21 on C20 axial; N23 on C22 axial", "energy_above_the_lowest_kcal_per_mol": 3.42}
{"conformer": "5", "shape": "C1-N2-N3-C4 -161°; N2-N3-C4-C5 -134°; C4-C5-C6-C7 -152°; C1-N2-C16-C17 50°; C20-C22-N23-O24 60°; N2 on C16 equatorial; Cl21 on C20 axial; N23 on C22 axial", "energy_above_the_lowest_kcal_per_mol": 3.65}

## CN(N/C=C/[C@H]1CC[C@H]2CCCCC[C@@H]21)[C@@H]1CCN[C@@H](Cl)[C@H]1NO

{"conformer": "1", "shape": "C1-N2-N3-C4 -136°; N2-N3-C4-C5 -147°; C4-C5-C6-C7 127°; C1-N2-C16-C17 -178°; C20-C22-N23-O24 56°; N2 on C16 axial; Cl21 on C20 equatorial; N23 on C22 axial; hydrogen bond O24-H···N19 1.99 Å", "energy_above_the_lowest_kcal_per_mol": 0.00}
{"conformer": "2", "shape": "C1-N2-N3-C4 94°; N2-N3-C4-C5 17°; C4-C5-C6-C7 127°; C1-N2-C16-C17 -166°; C20-C22-N23-O24 61°", "energy_above_the_lowest_kcal_per_mol": 2.66}
{"conformer": "3", "shape": "C1-N2-N3-C4 -84°; N2-N3-C4-C5 -15°; C4-C5-C6-C7 -112°; C1-N2-C16-C17 -174°; C20-C22-N23-O24 -99°; N2 on C16 axial; Cl21 on C20 equatorial; N23 on C22 axial", "energy_above_the_lowest_kcal_per_mol": 2.85}
{"conformer": "4", "shape": "C1-N2-N3-C4 91°; N2-N3-C4-C5 17°; C4-C5-C6-C7 128°; C1-N2-C16-C17 -163°; C20-C22-N23-O24 -94°", "energy_above_the_lowest_kcal_per_mol": 3.86}
{"conformer": "5", "shape": "C1-N2-N3-C4 -137°; N2-N3-C4-C5 16°; C4-C5-C6-C7 125°; C1-N2-C16-C17 -177°; C20-C22-N23-O24 57°; hydrogen bond N19-H···O24 2.19 Å", "energy_above_the_lowest_kcal_per_mol": 4.41}

## CN(N/C=C/[C@H]1CC[C@H]2CCCCC[C@@H]21)[C@@H]1CCN[C@@H](Cl)[C@@H]1NO

{"conformer": "1", "shape": "C1-N2-N3-C4 -114°; N2-N3-C4-C5 19°; C4-C5-C6-C7 126°; C1-N2-C16-C17 -69°; C20-C22-N23-O24 170°; hydrogen bond N3-H···N19 2.10 Å", "energy_above_the_lowest_kcal_per_mol": 0.00}
{"conformer": "2", "shape": "C1-N2-N3-C4 93°; N2-N3-C4-C5 14°; C4-C5-C6-C7 131°; C1-N2-C16-C17 -39°; C20-C22-N23-O24 177°; N2 on C16 axial; Cl21 on C20 equatorial; N23 on C22 equatorial", "energy_above_the_lowest_kcal_per_mol": 1.28}
{"conformer": "3", "shape": "C1-N2-N3-C4 -79°; N2-N3-C4-C5 -136°; C4-C5-C6-C7 3°; C1-N2-C16-C17 -53°; C20-C22-N23-O24 162°; N2 on C16 equatorial; Cl21 on C20 axial; N23 on C22 axial; hydrogen bond N3-H···O24 2.28 Å", "energy_above_the_lowest_kcal_per_mol": 2.91}
{"conformer": "4", "shape": "C1-N2-N3-C4 -80°; N2-N3-C4-C5 132°; C4-C5-C6-C7 7°; C1-N2-C16-C17 -79°; C20-C22-N23-O24 -50°; N2 on C16 axial; Cl21 on C20 equatorial; N23 on C22 equatorial", "energy_above_the_lowest_kcal_per_mol": 3.03}
{"conformer": "5", "shape": "C1-N2-N3-C4 -51°; N2-N3-C4-C5 137°; C4-C5-C6-C7 16°; C1-N2-C16-C17 -58°; C20-C22-N23-O24 -63°; N2 on C16 equatorial; Cl21 on C20 axial; N23 on C22 axial", "energy_above_the_lowest_kcal_per_mol": 4.55}

## C1C[C@H]2CN[C@@H]2CN1

{"conformer": "1", "shape": "C4 on C3 equatorial; N5 on C6 equatorial", "energy_above_the_lowest_kcal_per_mol": 0.00}
{"conformer": "2", "shape": "C4 on C3 equatorial; N5 on C6 equatorial", "energy_above_the_lowest_kcal_per_mol": 2.98}
{"conformer": "3", "shape": "differs in other angles", "energy_above_the_lowest_kcal_per_mol": 4.01}
{"conformer": "4", "shape": "differs in other angles", "energy_above_the_lowest_kcal_per_mol": 7.11}